## Calculated geometry (gas phase, Å, at the energy minimum)

48
C17H27N3O
C -4.50 -3.94 -0.67
C -3.60 -3.73 0.32
C 1.49 3.23 -1.14
H 2.12 -0.79 -1.99
H 0.49 4.85 -0.12
N -2.21 -1.69 0.80
C 1.36 1.73 -1.43
C -0.23 2.99 0.75
H 0.79 -0.95 0.71
C 2.11 1.07 0.88
C -0.38 1.56 0.26
H 1.66 3.77 -2.07
H 2.30 1.38 -1.87
H 1.73 -2.29 -1.15
O -4.58 -2.89 -1.48
H 4.07 -1.42 -0.58
H -5.14 -4.77 -0.91
C -1.19 0.57 1.08
H 4.14 0.40 1.16
N -0.54 -0.95 -0.80
H 3.80 0.98 -0.45
H -1.20 3.38 1.09
H -0.56 3.90 -1.15
H 0.45 3.05 1.60
H -0.62 0.18 1.93
C -3.11 -2.41 0.05
H -0.71 -1.85 2.23
H -0.72 -0.62 -1.74
H 1.78 0.60 1.81
C -1.29 -2.50 1.58
C 0.26 3.83 -0.43
H 2.34 2.11 1.13
C 1.95 -1.23 -1.00
C 0.77 -0.56 -0.31
H -2.09 1.03 1.49
H 2.37 3.40 -0.53
C -1.62 -0.54 0.11
H -0.61 -3.07 0.95
C 0.98 0.96 -0.16
N -3.68 -1.91 -1.03
C 3.17 -1.06 -0.09
H 3.01 -1.69 0.79
H -2.43 -0.13 -0.50
H -0.95 1.65 -0.68
H 0.59 1.56 -2.19
C 3.38 0.39 0.38
H -1.85 -3.18 2.22
H -3.33 -4.40 1.11

Structure: CN(c1ccon1)[C@H]1C[C@H]2CCCC[C@@]23CCCC[C@@H]3N1

40
C15H16N2O6S
H 2.01 -0.75 -4.65
O 1.64 -0.37 -3.85
N 0.65 0.48 -4.34
C 1.24 2.74 0.49
H -1.30 -0.61 4.18
H -0.26 -3.27 0.55
H -0.77 1.64 -0.41
H 0.97 3.49 -0.25
C 1.91 0.49 1.02
H -2.05 -3.10 -1.19
O 0.81 -1.72 -0.97
H 2.13 -0.52 0.71
C -0.07 0.96 -3.40
H -1.65 -4.32 0.92
S -0.32 -1.09 -1.60
O -1.46 -2.70 2.12
C 0.07 0.74 -1.92
C -2.14 -2.57 -0.25
C 1.98 0.84 2.37
C -1.72 -1.10 -0.43
H 2.28 0.10 3.10
H 1.08 4.10 2.14
N -1.37 0.80 2.68
C 1.47 1.09 -1.39
C 1.31 3.09 1.83
H -2.49 -0.53 -0.93
H -3.19 -2.58 0.05
C 1.53 1.44 0.07
C -1.35 -0.43 3.12
O -0.87 -1.66 -2.80
C 1.69 2.14 2.77
C -1.41 -1.36 2.06
H 1.74 2.41 3.82
H -0.86 1.62 -3.71
C -1.31 -3.29 0.81
O -0.96 1.49 -1.35
H 1.81 1.95 -1.98
H 2.14 0.26 -1.62
C -1.46 -0.60 0.94
O -1.44 0.71 1.29

Structure: O=S(=O)([C@H]1CCOc2cnoc21)[C@](O)(/C=N\O)Cc1ccccc1

40
C15H16N2O6S
S -1.09 0.35 -1.60
O -1.64 1.65 -1.30
O 0.34 -1.42 -0.38
C 0.09 1.43 -3.79
H 2.51 -0.26 2.13
O 1.49 3.33 -3.03
O 1.69 -0.50 1.68
C -0.02 0.69 0.87
H 1.14 -1.31 0.15
C 0.43 0.54 -2.57
H -0.95 -3.53 1.05
O 2.39 0.58 -1.02
C 0.18 2.92 -3.47
N 3.40 1.47 -0.69
H -2.05 0.05 3.10
C -0.89 -2.86 4.38
C -1.68 -0.96 3.13
H 0.67 -0.48 -2.88
O -1.89 -0.61 -2.31
C 2.01 2.45 -2.16
H -0.54 3.17 -2.69
H 3.84 3.41 -1.26
C 3.17 2.57 -1.36
C -0.56 -0.42 -0.00
C 1.55 1.20 -1.89
C -1.07 -2.98 1.98
H -0.02 3.51 -4.35
C -0.75 -3.57 3.19
C -1.84 -1.02 0.61
H -0.39 -4.59 3.21
H 0.80 1.18 -4.58
C -1.36 -1.55 4.34
H -1.48 -0.99 5.26
C -1.53 -1.67 1.93
H -0.59 1.61 0.87
H -2.58 -0.22 0.73
N 0.99 0.71 1.65
H -0.91 1.21 -4.16
H -2.22 -1.74 -0.10
H -0.64 -3.32 5.32

Structure: O=S(=O)([C@H]1CCOc2cnoc21)[C@@](O)(/C=N\O)Cc1ccccc1

47
C15H23F2N3O2S2
S 2.86 2.57 1.47
H 0.83 -1.13 -3.25
O 1.80 2.96 -1.75
H 2.07 -3.35 1.47
H 1.80 3.76 -1.22
C -2.09 -1.45 -1.75
H 1.63 0.68 -2.28
C 2.54 3.06 3.18
C 0.31 -2.12 0.99
C 1.93 1.01 1.55
H -2.88 -1.86 -3.71
C -3.36 -0.76 -1.33
C -0.26 -1.11 -3.36
H -0.77 -2.13 1.03
C 1.05 3.09 3.47
H 0.87 1.00 3.97
C -0.97 -0.46 -2.14
H 2.02 0.53 0.59
H 2.99 4.05 3.30
H -1.44 1.14 1.83
N 0.56 1.22 1.93
C 0.92 0.96 -1.50
H 3.06 2.38 3.86
H -0.65 1.77 3.52
C -2.26 -2.36 -2.96
H -1.76 -2.04 -0.90
H -0.48 -0.54 -4.26
N 0.87 2.16 -1.08
O 0.92 -1.73 2.23
H 0.89 3.40 4.51
H -0.79 -2.91 -4.49
C -0.57 0.89 1.24
H 0.56 3.81 2.82
H 0.54 -3.82 2.37
C 1.07 -3.08 1.79
H 2.40 0.37 2.30
H -0.29 -3.20 -2.83
C -0.84 -2.52 -3.48
H -2.75 -3.30 -2.71
S 1.03 -1.57 -0.53
C 0.41 1.72 3.29
C -0.04 -0.07 -0.97
H -1.42 0.48 -2.45
N -0.87 0.35 0.11
F -4.30 -1.70 -1.00
H -3.24 -0.09 -0.49
F -3.89 -0.05 -2.37

Structure: O/N=C/[C@](/N=C\N1CCCSC1)(S[C@H]1CO1)[C@H]1CCC[C@@H]1C(F)F

32
C9H20N2O
N 0.12 2.53 1.78
C 2.96 1.05 -0.00
C -0.93 -1.13 -0.63
C 0.68 1.20 2.03
H 1.13 -0.62 1.03
H -0.16 1.38 -2.07
H -0.87 2.47 1.61
C 0.25 0.39 -2.31
H -3.22 -3.24 0.65
H -2.14 -2.22 1.58
H 0.54 0.41 -3.36
H 0.24 3.12 2.59
H -2.47 -2.25 -1.32
C -0.79 0.03 0.37
H 3.13 1.74 0.82
C -0.80 -0.68 -2.08
H 0.14 0.66 2.82
H -1.77 -0.29 -2.41
N -2.23 -1.78 -0.46
H 3.35 0.07 0.27
H -1.34 -0.25 1.27
O 1.42 0.18 -1.55
H -0.12 -1.84 -0.42
H 1.70 1.33 2.38
H 3.52 1.41 -0.87
C 0.66 0.33 0.77
H -0.58 -1.56 -2.70
H 1.11 1.95 -0.56
H -1.29 0.91 -0.03
H -1.47 -3.50 0.55
C 1.49 0.95 -0.35
C -2.26 -2.74 0.63

Structure: CN[C@H]1CCO[C@H](C)[C@@H](CN)C1

32
C13H17ClO
C 1.13 2.27 2.70
C 1.95 0.90 -0.76
C -0.29 3.36 1.07
H 1.44 2.15 3.73
H -1.94 -3.47 0.21
C -1.92 -0.82 -0.50
H 2.33 1.55 -1.56
O 0.32 0.31 -2.39
H -1.80 -0.35 0.48
H 2.77 0.30 -0.37
C 0.55 -1.24 -0.55
H -1.07 4.07 0.85
C 0.32 2.63 0.06
Cl -0.63 4.08 3.65
H 0.00 2.76 -0.97
C 1.73 1.55 1.68
H 0.70 -0.98 0.50
H 1.33 -1.97 -0.80
H 2.51 0.84 1.92
H -0.89 -1.72 -2.91
H -0.90 -2.57 1.32
H -1.89 -0.04 -1.26
H -1.97 -2.94 -2.23
C -0.84 -1.86 -0.74
H -0.19 -3.72 0.18
C -0.99 -2.47 -2.13
H -2.91 -1.29 -0.53
H -0.23 -3.25 -2.30
C 1.34 1.72 0.35
C -0.97 -2.97 0.30
C 0.12 3.18 2.38
C 0.88 0.00 -1.36

Structure: CC(C)(C)CC(=O)Cc1ccc(Cl)cc1